# Conformers of O=C(O)[C@@H](NCCO)c1ccco1, computed (isolated molecules, atoms numbered as in the SMILES, hydrogens last, from a machine-learned potential, ±0.4 kJ/mol)

conformer: shape | ΔE (kJ/mol)
- 1: O1-C2-O3-H14 -2°; O1-C2-C4-N5 -27°; C2-C4-N5-C6 172°; C4-N5-C6-C7 169°; N5-C6-C7-O8 -59°; hydrogen bond O8-H···N5 2.29 Å | 0.00
- 2: O1-C2-O3-H14 178°; O1-C2-C4-N5 -160°; C2-C4-N5-C6 83°; C4-N5-C6-C7 -180°; N5-C6-C7-O8 -62°; hydrogen bond O3-H···N5 1.88 Å | 0.21
- 3: O1-C2-O3-H14 -2°; O1-C2-C4-N5 -18°; C2-C4-N5-C6 -67°; C4-N5-C6-C7 -81°; N5-C6-C7-O8 -54°; hydrogen bond O8-H···N5 2.22 Å | 1.53
- 4: O1-C2-O3-H14 178°; O1-C2-C4-N5 -164°; C2-C4-N5-C6 -159°; C4-N5-C6-C7 -176°; N5-C6-C7-O8 62°; hydrogen bond O3-H···N5 1.90 Å | 2.52
- 5: O1-C2-O3-H14 0°; O1-C2-C4-N5 19°; C2-C4-N5-C6 -161°; C4-N5-C6-C7 -91°; N5-C6-C7-O8 -54°; hydrogen bond O8-H···N5 2.29 Å | 3.00